**Computed bond strengths (gas phase, 298.15 K, some bonds left out, ±2 kJ/mol)**

**COC(=O)C(Cl)Cl**

bond: radicals formed, bond dissociation enthalpy (kJ/mol)
C-O: C[O] + O=[C]C(Cl)Cl, 420.1
C-H: [CH2]OC(=O)C(Cl)Cl + [H], 418.9
C-O: [CH3] + [O]C(=O)C(Cl)Cl, 376.1
C-H: COC(=O)[C](Cl)Cl + [H], 369.7
C-C: CO[C]=O + Cl[CH]Cl, 347.9
C-Cl: COC(=O)[CH]Cl + [Cl], 292.7

**CN(C=O)CCCO**

O-H: CN(C=O)CCC[O] + [H], 456.2
C-H: CN(C=O)C[CH]CO + [H], 422.7
C-H: CN(C=O)CC[CH]O + [H], 412.1
C-O: [CH2]CCN(C)C=O + [OH], 411.7
C-N: C[N]C=O + [CH2]CCO, 410.5
C-H: CN([CH]CCO)C=O + [H], 406.1
C-H: CN([C]=O)CCCO + [H], 400.6
C-N: C[N]CCCO + [CH]=O, 400.4
C-N: [CH3] + O=C[N]CCCO, 392.7
C-H: [CH2]N(C=O)CCCO + [H], 392.3
C-C: [CH2]CN(C)C=O + [CH2]O, 382.9
C-C: [CH2]N(C)C=O + [CH2]CO, 365.0

**CN(C)CNC(=O)C(N)[N+](=O)[O-]**

N-H: CN(C)C[N]C(=O)C(N)[N+](=O)[O-] + [H], 458.4
N-H: CN(C)CNC(=O)C([NH])[N+](=O)[O-] + [H], 436.7
C-N: CN(C)C[NH] + NC([C]=O)[N+](=O)[O-], 425.9
C-H: [CH2]N(C)CNC(=O)C(N)[N+](=O)[O-] + [H], 389.1
C-N: [CH2]N(C)C + [NH]C(=O)C(N)[N+](=O)[O-], 389.0
C-H: CN(C)[CH]NC(=O)C(N)[N+](=O)[O-] + [H], 387.4
C-N: CN(C)CNC(=O)[CH][N+](=O)[O-] + [NH2], 361.6
C-N: [CH3] + C[N]CNC(=O)C(N)[N+](=O)[O-], 335.5
C-N: C[N]C + [CH2]NC(=O)C(N)[N+](=O)[O-], 314.6
C-H: CN(C)CNC(=O)[C](N)[N+](=O)[O-] + [H], 311.6
C-C: CN(C)CN[C]=O + N[CH][N+](=O)[O-], 293.2
C-N: CN(C)CNC(=O)[CH]N + O=[N+][O-], 189.0

**CC(C)C1CCSCC1**

C-H: [CH2]C(C)C1CCSCC1 + [H], 422.7
C-H: CC(C)C1[CH]CSCC1 + [H], 407.2
C-H: CC(C)[C]1CCSCC1 + [H], 405.8
C-H: C[C](C)C1CCSCC1 + [H], 402.9
C-H: CC(C)C1C[CH]SCC1 + [H], 390.5
C-C: [CH3] + C[CH]C1CCSCC1, 363.7
C-C: C[CH]C + [CH]1CCSCC1, 357.2

**C=C(C)C(O)C(=O)Cc1ccc(Cl)cc1**

C-H: C=C(C)C(O)C(=O)Cc1c[c]c(Cl)cc1 + [H], 479.0
C-H: C=C(C)C(O)C(=O)Cc1[c]cc(Cl)cc1 + [H], 475.8
C-H: [CH]=C(C)C(O)C(=O)Cc1ccc(Cl)cc1 + [H], 469.3
O-H: C=C(C)C([O])C(=O)Cc1ccc(Cl)cc1 + [H], 451.1
C-C: C=[C]C(O)C(=O)Cc1ccc(Cl)cc1 + [CH3], 428.4
C-C: [CH2]C(=O)C(O)C(=C)C + Clc1cc[c]cc1, 409.7
C-Cl: C=C(C)C(O)C(=O)Cc1cc[c]cc1 + [Cl], 406.1
C-H: [CH2]C(=C)C(O)C(=O)Cc1ccc(Cl)cc1 + [H], 376.6
C-H: C=C(C)C(O)C(=O)[CH]c1ccc(Cl)cc1 + [H], 348.3
C-C: C=[C]C + O=C([CH]O)Cc1ccc(Cl)cc1, 341.4
C-O: C=C(C)[CH]C(=O)Cc1ccc(Cl)cc1 + [OH], 337.3
C-H: C=C(C)[C](O)C(=O)Cc1ccc(Cl)cc1 + [H], 318.0
C-C: C=C(C)C(O)[C]=O + [CH2]c1ccc(Cl)cc1, 316.2
C-C: C=C(C)[CH]O + O=[C]Cc1ccc(Cl)cc1, 292.8

**C=Cc1ccncc1SC**

C-C: [CH]=C + CSc1[c]ccnc1, 480.3
C-H: C=Cc1[c]cncc1SC + [H], 470.5
C-H: [CH]=Cc1ccncc1SC + [H], 464.6
C-H: C=Cc1c[c]ncc1SC + [H], 450.4
C-H: C=Cc1ccn[c]c1SC + [H], 443.2
C-H: C=[C]c1ccncc1SC + [H], 431.7
C-H: [CH2]Sc1cnccc1C=C + [H], 396.7
C-S: C=Cc1[c]cncc1 + C[S], 358.3
C-S: C=Cc1ccncc1[S] + [CH3], 280.5

**NNc1ccoc1**

C-H: NNc1[c]coc1 + [H], 503.5
C-H: NNc1c[c]oc1 + [H], 499.1
C-N: [NH]N + [c]1ccoc1, 366.8
N-H: [NH]Nc1ccoc1 + [H], 339.6
N-H: N[N]c1ccoc1 + [H], 312.3
N-N: [NH2] + [NH]c1ccoc1, 214.5

**Clc1cccc(Br)c1**

C-H: Clc1[c]c(Br)ccc1 + [H], 484.5
C-H: Clc1[c]ccc(Br)c1 + [H], 481.7
C-H: Clc1cc[c]c(Br)c1 + [H], 480.1
C-H: Clc1c[c]cc(Br)c1 + [H], 472.8
C-Cl: [Cl] + Brc1c[c]ccc1, 403.0
C-Br: Clc1c[c]ccc1 + [Br], 341.2